# Electron affinities of radicals, calculated (gas phase, 298.15 K, from a machine-learned potential, ±2 kJ/mol)

radical: anion, electron affinity (kJ/mol)
- [NH]C(=O)CC(N)CCO: [NH-]C(=O)CC(N)CCO, 315
- NC(=O)[CH]C(N)CCO: NC(=O)[CH-]C(N)CCO, 198